Calculated bond dissociation enthalpy by substituent (gas phase, 298.15 K, machine-learned potential, ±0.5 kcal/mol)

substituent: molecule | product | bond dissociation enthalpy (kcal/mol)
phenyl: O=C(CBr)Cc1ccccc1 | O=C([CH]Br)Cc1ccccc1 + [H] | 91.7
dimethylamino: CN(C)CC(=O)CBr | CN(C)CC(=O)[CH]Br + [H] | 91.2
bromo: O=C(CBr)CBr | O=C([CH]Br)CBr + [H] | 91.4
vinyl: C=CCC(=O)CBr | C=CCC(=O)[CH]Br + [H] | 91.3
ethyl: CCCC(=O)CBr | CCCC(=O)[CH]Br + [H] | 91.2
acetamido: CC(=O)NCC(=O)CBr | CC(=O)NCC(=O)[CH]Br + [H] | 90.9
trifluoromethyl: O=C(CBr)CC(F)(F)F | O=C([CH]Br)CC(F)(F)F + [H] | 91.1
hydroxy: O=C(CO)CBr | O=C([CH]Br)CO + [H] | 90.5
methylthio: CSCC(=O)CBr | CSCC(=O)[CH]Br + [H] | 91.7
methyl: CCC(=O)CBr | CCC(=O)[CH]Br + [H] | 90.8
acetyl: CC(=O)CC(=O)CBr | CC(=O)CC(=O)[CH]Br + [H] | 91.8
chloro: O=C(CCl)CBr | O=C([CH]Br)CCl + [H] | 91.8
cyano: N#CCC(=O)CBr | N#CCC(=O)[CH]Br + [H] | 91.6
nitro: O=C(CBr)C[N+](=O)[O-] | O=C([CH]Br)C[N+](=O)[O-] + [H] | 91.2
carbamoyl: NC(=O)CC(=O)CBr | NC(=O)CC(=O)[CH]Br + [H] | 91.1
cyclopropyl: O=C(CBr)CC1CC1 | O=C([CH]Br)CC1CC1 + [H] | 91.4
acetoxy: CC(=O)OCC(=O)CBr | CC(=O)OCC(=O)[CH]Br + [H] | 91.6
hydroxymethyl: O=C(CBr)CCO | O=C([CH]Br)CCO + [H] | 93.5
methoxycarbonyl: COC(=O)CC(=O)CBr | COC(=O)CC(=O)[CH]Br + [H] | 92.3
4-nitrophenyl: O=C(CBr)Cc1ccc([N+](=O)[O-])cc1 | O=C([CH]Br)Cc1ccc([N+](=O)[O-])cc1 + [H] | 91.1
benzyl: O=C(CBr)CCc1ccccc1 | O=C([CH]Br)CCc1ccccc1 + [H] | 91.6
aminomethyl: NCCC(=O)CBr | NCCC(=O)[CH]Br + [H] | 93.0
ethynyl: C#CCC(=O)CBr | C#CCC(=O)[CH]Br + [H] | 92.3
4-methoxyphenyl: COc1ccc(CC(=O)CBr)cc1 | COc1ccc(CC(=O)[CH]Br)cc1 + [H] | 92.3
carboxy: O=C(O)CC(=O)CBr | O=C(O)CC(=O)[CH]Br + [H] | 91.8
methylsulfonyl: CS(=O)(=O)CC(=O)CBr | CS(=O)(=O)CC(=O)[CH]Br + [H] | 91.7
fluoro: O=C(CF)CBr | O=C([CH]Br)CF + [H] | 90.4
carboxymethyl: O=C(O)CCC(=O)CBr | O=C(O)CCC(=O)[CH]Br + [H] | 91.9
H: CC(=O)CBr | CC(=O)[CH]Br + [H] | 90.7
formyl: O=CCC(=O)CBr | O=CCC(=O)[CH]Br + [H] | 91.9
isopropyl: CC(C)CC(=O)CBr | CC(C)CC(=O)[CH]Br + [H] | 91.2
amino: NCC(=O)CBr | NCC(=O)[CH]Br + [H] | 90.9
mercapto: O=C(CS)CBr | O=C([CH]Br)CS + [H] | 91.5
methoxy: COCC(=O)CBr | COCC(=O)[CH]Br + [H] | 90.9
tert-butyl: CC(C)(C)CC(=O)CBr | CC(C)(C)CC(=O)[CH]Br + [H] | 90.8